**Proton affinities of CCC(O)Cc1ccc([N+](=O)[O-])cc1 (calculated, gas phase, 298.15 K, ±0.03 eV)**

ion formed                          atom  proton affinity (eV)
CCC([OH2+])Cc1ccc([N+](=O)[O-])cc1  O     8.234